Calculated conformers (gas phase, atoms numbered as in the SMILES, hydrogens last, machine-learned potential, ±0.4 kJ/mol)

O[C@@H](c1cn[nH]c1)c1ncccc1/C=N\[C@H]1CCCCCCS1:

| conformer | shape | energy above the lowest (kJ/mol) |
| --- | --- | --- |
| 1 | H24-O1-C2-C3 -125°; O1-C2-C3-C4 73°; O1-C2-C8-N9 -1°; C12-C13-C14-N15 86°; C14-N15-C16-C17 123°; hydrogen bond O1-H···N9 1.93 Å | 0.0 |
| 2 | H24-O1-C2-C3 -101°; O1-C2-C3-C4 80°; O1-C2-C8-N9 -21°; C12-C13-C14-N15 58°; C14-N15-C16-C17 132°; hydrogen bond O1-H···N9 2.00 Å | 0.2 |
| 3 | H24-O1-C2-C3 -117°; O1-C2-C3-C4 -130°; O1-C2-C8-N9 -9°; C12-C13-C14-N15 94°; C14-N15-C16-C17 142°; hydrogen bond O1-H···N9 1.93 Å | 2.8 |

O=C(CCO)C(O)O:

| conformer | shape | energy above the lowest (kJ/mol) |
| --- | --- | --- |
| 1 | O1-C2-C3-C4 -3°; C2-C3-C4-O5 63°; C3-C4-O5-H13 -69°; O1-C2-C6-O7 116°; C2-C6-O7-H15 -171°; hydrogen bond O5-H···O1 2.22 Å; hydrogen bond O8-H···O1 2.05 Å | 0.0 |
| 2 | O1-C2-C3-C4 7°; C2-C3-C4-O5 -64°; C3-C4-O5-H13 68°; O1-C2-C6-O7 9°; C2-C6-O7-H15 -8°; hydrogen bond O5-H···O1 2.22 Å; hydrogen bond O7-H···O1 1.99 Å | 2.6 |
| 3 | O1-C2-C3-C4 113°; C2-C3-C4-O5 74°; C3-C4-O5-H13 -76°; O1-C2-C6-O7 21°; C2-C6-O7-H15 -17°; hydrogen bond O5-H···O8 1.93 Å; hydrogen bond O7-H···O1 2.00 Å | 6.2 |
| 4 | O1-C2-C3-C4 4°; C2-C3-C4-O5 178°; C3-C4-O5-H13 -180°; O1-C2-C6-O7 116°; C2-C6-O7-H15 -174°; hydrogen bond O8-H···O1 2.04 Å | 9.2 |

Cc1ccccc1O[C@@]1(C[N+](=O)[O-])CC[C@@H]2CCC[C@]2(/C=N\O)C1:

| conformer | shape | energy above the lowest (kJ/mol) |
| --- | --- | --- |
| 1 | C6-C7-O8-C9 66°; C7-O8-C9-C10 32°; O8-C9-C10-N11 162°; C9-C10-N11-O12 77°; C19-C20-C21-N22 -54°; O8 on C9 axial; C10 on C9 equatorial; C17 on C16 axial; C19 on C20 equatorial; C21 on C20 axial | 0.0 |
| 2 | C6-C7-O8-C9 31°; C7-O8-C9-C10 45°; O8-C9-C10-N11 68°; C9-C10-N11-O12 -75°; C19-C20-C21-N22 61°; O8 on C9 axial; C10 on C9 equatorial; C17 on C16 axial; C19 on C20 equatorial; C21 on C20 axial | 10.0 |
| 3 | C6-C7-O8-C9 -74°; C7-O8-C9-C10 -58°; O8-C9-C10-N11 71°; C9-C10-N11-O12 59°; C19-C20-C21-N22 55°; O8 on C9 axial; C10 on C9 equatorial; C17 on C16 axial; C19 on C20 equatorial; C21 on C20 axial | 14.7 |
| 4 | C6-C7-O8-C9 60°; C7-O8-C9-C10 33°; O8-C9-C10-N11 179°; C9-C10-N11-O12 85°; C19-C20-C21-N22 -62° | 16.8 |
| 5 | C6-C7-O8-C9 -3°; C7-O8-C9-C10 -173°; O8-C9-C10-N11 -64°; C9-C10-N11-O12 -83°; C19-C20-C21-N22 172°; O8 on C9 equatorial; C10 on C9 axial; C17 on C16 equatorial; C19 on C20 axial; C21 on C20 equatorial | 20.4 |